## Heats of reaction (calculated, gas phase, 298.15 K, machine-learned potential, ±0.04 eV)

reaction                                                                                                            type                                             heat of reaction (eV)
C#Cc1cc(F)cc(NC(C)=O)c1 + ClCl (chlorine) → C#Cc1cc(F)c(Cl)c(NC(C)=O)c1 + Cl (hydrogen chloride)                    chlorination of the aromatic ring                -1.172
C#Cc1cc(F)cc(NC(C)=O)c1 + O (water) → C#Cc1cc(N)cc(F)c1 + CC(=O)O (acetic acid)                                     hydrolysis of the C(=O)-N bond                   0.037
C#Cc1cc(F)cc(NC(C)=O)c1 + O[N+](=O)[O-] (nitric acid) → C#Cc1cc(F)cc(NC(C)=O)c1[N+](=O)[O-] + O (water)             nitration of the aromatic ring with nitric acid  -1.085
C#Cc1cc(F)cc(NC(C)=O)c1 + O[N+](=O)[O-] (nitric acid) → C#Cc1cc(NC(C)=O)cc(F)c1[N+](=O)[O-] + O (water)             nitration of the aromatic ring with nitric acid  -0.870
COC(=O)CC(=O)C=CCc1ccccc1 + C (methane) → CC=CC(=O)CC(=O)OC + Cc1ccccc1 (toluene)                                   exchange of groups with methane                  0.126
COC(=O)CC(=O)C=CCc1ccccc1 + O (water) → COC(=O)CC(O)(O)C=CCc1ccccc1                                                 hydration of the carbonyl group                  -0.254
COC(=O)CC(=O)C=CCc1ccccc1 + O[N+](=O)[O-] (nitric acid) → COC(=O)CC(=O)C=CCc1ccccc1[N+](=O)[O-] + O (water)         nitration of the aromatic ring with nitric acid  -1.196
COC(=O)CC(=O)C=CCc1ccccc1 + C=CC=C (1,3-butadiene) → COC(=O)CC(=O)C1CC=CCC1Cc1ccccc1                                Diels-Alder reaction with 1,3-butadiene          -1.618
c1coc(-c2ccncc2)c1 (2-(4-pyridyl)furan) + O[N+](=O)[O-] (nitric acid) → O=[N+]([O-])c1ccc(-c2ccncc2)o1 + O (water)  nitration of the aromatic ring with nitric acid  -1.081
c1coc(-c2ccncc2)c1 (2-(4-pyridyl)furan) + O[N+](=O)[O-] (nitric acid) → O=[N+]([O-])c1coc(-c2ccncc2)c1 + O (water)  nitration of the aromatic ring with nitric acid  -1.142
c1coc(-c2ccncc2)c1 (2-(4-pyridyl)furan) + ClCl (chlorine) → Clc1cnccc1-c1ccco1 + Cl (hydrogen chloride)             chlorination of the aromatic ring                -1.176
c1coc(-c2ccncc2)c1 (2-(4-pyridyl)furan) + ClCl (chlorine) → Clc1cc(-c2ccco2)ccn1 + Cl (hydrogen chloride)           chlorination of the aromatic ring                -1.335